Calculated effects of one substituent (isolated molecules, 298.15 K, ±0.6 kcal/mol):

Bond dissociation enthalpy

{"substituent": "chloro", "molecule": "COC(=O)CC(=O)OCCl", "product": "COC(=O)C[C]=O + [O]CCl", "bond_dissociation_enthalpy_kcal_per_mol": 96.2}
{"substituent": "acetoxy", "molecule": "COC(=O)CC(=O)OCOC(C)=O", "product": "COC(=O)C[C]=O + CC(=O)OC[O]", "bond_dissociation_enthalpy_kcal_per_mol": 97.1}
{"substituent": "dimethylamino", "molecule": "COC(=O)CC(=O)OCN(C)C", "product": "COC(=O)C[C]=O + CN(C)C[O]", "bond_dissociation_enthalpy_kcal_per_mol": 100.0}
{"substituent": "vinyl", "molecule": "C=CCOC(=O)CC(=O)OC", "product": "C=CC[O] + COC(=O)C[C]=O", "bond_dissociation_enthalpy_kcal_per_mol": 100.2}
{"substituent": "methyl", "molecule": "CCOC(=O)CC(=O)OC", "product": "CC[O] + COC(=O)C[C]=O", "bond_dissociation_enthalpy_kcal_per_mol": 100.5}
{"substituent": "ethyl", "molecule": "CCCOC(=O)CC(=O)OC", "product": "CCC[O] + COC(=O)C[C]=O", "bond_dissociation_enthalpy_kcal_per_mol": 100.8}
{"substituent": "phenyl", "molecule": "COC(=O)CC(=O)OCc1ccccc1", "product": "COC(=O)C[C]=O + [O]Cc1ccccc1", "bond_dissociation_enthalpy_kcal_per_mol": 101.0}
{"substituent": "acetamido", "molecule": "COC(=O)CC(=O)OCNC(C)=O", "product": "COC(=O)C[C]=O + CC(=O)NC[O]", "bond_dissociation_enthalpy_kcal_per_mol": 102.2}

{"substituent": "isopropyl", "molecule": "CC(C)c1ccc2ccc(C(C)(C)C)nc2c1", "product": "CC(C)c1c[c]c2ccc(C(C)(C)C)nc2c1 + [H]", "bond_dissociation_enthalpy_kcal_per_mol": 112.5}
{"substituent": "vinyl", "molecule": "C=Cc1ccc2ccc(C(C)(C)C)nc2c1", "product": "C=Cc1c[c]c2ccc(C(C)(C)C)nc2c1 + [H]", "bond_dissociation_enthalpy_kcal_per_mol": 112.6}
{"substituent": "formyl", "molecule": "CC(C)(C)c1ccc2ccc(C=O)cc2n1", "product": "CC(C)(C)c1ccc2[c]cc(C=O)cc2n1 + [H]", "bond_dissociation_enthalpy_kcal_per_mol": 112.8}
{"substituent": "carbamoyl", "molecule": "CC(C)(C)c1ccc2ccc(C(N)=O)cc2n1", "product": "CC(C)(C)c1ccc2[c]cc(C(N)=O)cc2n1 + [H]", "bond_dissociation_enthalpy_kcal_per_mol": 112.9}
{"substituent": "methoxycarbonyl", "molecule": "COC(=O)c1ccc2ccc(C(C)(C)C)nc2c1", "product": "COC(=O)c1c[c]c2ccc(C(C)(C)C)nc2c1 + [H]", "bond_dissociation_enthalpy_kcal_per_mol": 113.0}
{"substituent": "methylsulfonyl", "molecule": "CC(C)(C)c1ccc2ccc(S(C)(=O)=O)cc2n1", "product": "CC(C)(C)c1ccc2[c]cc(S(C)(=O)=O)cc2n1 + [H]", "bond_dissociation_enthalpy_kcal_per_mol": 113.1}
{"substituent": "fluoro", "molecule": "CC(C)(C)c1ccc2ccc(F)cc2n1", "product": "CC(C)(C)c1ccc2[c]cc(F)cc2n1 + [H]", "bond_dissociation_enthalpy_kcal_per_mol": 113.1}
{"substituent": "trifluoromethyl", "molecule": "CC(C)(C)c1ccc2ccc(C(F)(F)F)cc2n1", "product": "CC(C)(C)c1ccc2[c]cc(C(F)(F)F)cc2n1 + [H]", "bond_dissociation_enthalpy_kcal_per_mol": 113.3}

Hydrolysis of the C(=O)-O bond with O

{"substituent": "acetyl", "molecule": "CC(=O)C(N)C(=O)OCC(F)(F)F", "product": "CC(=O)C(N)C(=O)O + OCC(F)(F)F", "reaction_enthalpy_kcal_per_mol": -1.7}
{"substituent": "formyl", "molecule": "NC(C=O)C(=O)OCC(F)(F)F", "product": "NC(C=O)C(=O)O + OCC(F)(F)F", "reaction_enthalpy_kcal_per_mol": -0.7}
{"substituent": "aminomethyl", "molecule": "NCC(N)C(=O)OCC(F)(F)F", "product": "NCC(N)C(=O)O + OCC(F)(F)F", "reaction_enthalpy_kcal_per_mol": -0.1}
{"substituent": "methylsulfonyl", "molecule": "CS(=O)(=O)C(N)C(=O)OCC(F)(F)F", "product": "CS(=O)(=O)C(N)C(=O)O + OCC(F)(F)F", "reaction_enthalpy_kcal_per_mol": 1.2}
{"substituent": "hydroxymethyl", "molecule": "NC(CO)C(=O)OCC(F)(F)F", "product": "NC(CO)C(=O)O + OCC(F)(F)F", "reaction_enthalpy_kcal_per_mol": 1.2}
{"substituent": "mercapto", "molecule": "NC(S)C(=O)OCC(F)(F)F", "product": "NC(S)C(=O)O + OCC(F)(F)F", "reaction_enthalpy_kcal_per_mol": 1.6}
{"substituent": "methylthio", "molecule": "CSC(N)C(=O)OCC(F)(F)F", "product": "CSC(N)C(=O)O + OCC(F)(F)F", "reaction_enthalpy_kcal_per_mol": 2.1}
{"substituent": "tert-butyl", "molecule": "CC(C)(C)C(N)C(=O)OCC(F)(F)F", "product": "CC(C)(C)C(N)C(=O)O + OCC(F)(F)F", "reaction_enthalpy_kcal_per_mol": 2.1}